Isomers (computed, gas phase, 298.15 K)

C2H2BrN (±0.2 kcal/mol)

| isomer | relative enthalpy (kcal/mol) |
| --- | --- |
| N#CCBr | 0.0 |
| [C-]#[N+]CBr | 22.7 |
| Br[C@@H]1C=N1 | 38.9 |

C10H10FNO2 (±0.2 kcal/mol)

| isomer | relative enthalpy (kcal/mol) |
| --- | --- |
| O=N[C@@H](C[C@@H]1CO1)c1ccc(F)cc1 | 0.0 |
| O=N[C@@H](C[C@H]1CO1)c1ccc(F)cc1 | 0.5 |

C16H24ClNO3S (±0.3 kcal/mol)

| isomer | relative enthalpy (kcal/mol) |
| --- | --- |
| CCC(=O)c1cccc([C@@](CCl)(CS(C)(=O)=O)[C@H](C)NC)c1 | 0.0 |
| CCC(=O)c1cccc([C@@](CCl)(CS(C)(=O)=O)[C@@H](C)NC)c1 | 0.1 |

C5H11O4P (±0.5 kcal/mol)

| isomer | relative enthalpy (kcal/mol) |
| --- | --- |
| O=CCCCCP(=O)(O)O | 0.0 |
| O=P(O)(O)OCC1CCC1 | 2.3 |
| C=C(C)CO[P@@](=O)(O)OC | 8.0 |
| CP(C)C(O)(O)CC(=O)O | 57.0 |

C12H17N3O2S2 (±0.3 kcal/mol)

| isomer | relative enthalpy (kcal/mol) |
| --- | --- |
| CS[C@@]1(C(=O)N[C@H]2CC[C@@H](NO)C2)Cc2ncsc21 | 0.0 |
| CS[C@@]1(C(=O)N[C@H]2CC[C@H](NO)C2)Cc2ncsc21 | 2.5 |
| CS[C@@]1(C(=O)N[C@@H]2CC[C@@H](NO)C2)Cc2ncsc21 | 2.7 |
| CS[C@@]1(C(=O)N[C@@H]2CC[C@H](NO)C2)Cc2ncsc21 | 3.0 |

C10H12O3Si (±0.2 kcal/mol)

| isomer | relative enthalpy (kcal/mol) |
| --- | --- |
| O=C1OC[C@@H]([SiH3])[C@H]1Oc1ccccc1 | 0.0 |
| O=C1OC[C@@H]([SiH3])[C@@H]1Oc1ccccc1 | 1.0 |

C12H10FN5O5S (±1 kcal/mol)

| isomer | relative enthalpy (kcal/mol) |
| --- | --- |
| COC(=O)c1scnc1N(C(=O)Nc1cnnc(F)c1)[C@@H](O)C=O | 0.0 |
| O=C(COC(=O)CC(=O)c1nnc(F)o1)Nc1nc2c(s1)CCN2 | 6.2 |

C13H17NO3Si (±0.3 kcal/mol)

| isomer | relative enthalpy (kcal/mol) |
| --- | --- |
| CC(=O)c1c(C=O)ccc(/C=N/O)c1[Si](C)(C)C | 0.0 |
| CC(=O)c1c(C=O)ccc(/C=N\O)c1[Si](C)(C)C | 2.4 |